## Computed conformers (gas phase, atoms numbered as in the SMILES, hydrogens last, ±0.004 eV)

### FC(F)c1nccc2c(COc3nnc[nH]3)cccc12

conformer: shape | energy above the lowest (eV)
1: F1-C2-C4-N5 -121°; C8-C9-C10-O11 -70°; C9-C10-O11-C12 -79°; C10-O11-C12-N13 -8° | 0.000
2: F1-C2-C4-N5 121°; C8-C9-C10-O11 75°; C9-C10-O11-C12 -129°; C10-O11-C12-N13 4° | 0.031
3: F1-C2-C4-N5 -121°; C8-C9-C10-O11 -69°; C9-C10-O11-C12 176°; C10-O11-C12-N13 -2° | 0.032
4: F1-C2-C4-N5 -121°; C8-C9-C10-O11 -180°; C9-C10-O11-C12 -180°; C10-O11-C12-N13 0° | 0.064

### FC(F)c1ncccc1COc1nnns1

1: F1-C2-C4-N5 -128°; C8-C9-C10-O11 96°; C9-C10-O11-C12 -81°; C10-O11-C12-N13 -3° | 0.000
2: F1-C2-C4-N5 -128°; C8-C9-C10-O11 -20°; C9-C10-O11-C12 -75°; C10-O11-C12-N13 -1° | 0.038
3: F1-C2-C4-N5 -130°; C8-C9-C10-O11 -20°; C9-C10-O11-C12 179°; C10-O11-C12-N13 -1° | 0.039
4: F1-C2-C4-N5 -129°; C8-C9-C10-O11 87°; C9-C10-O11-C12 178°; C10-O11-C12-N13 4° | 0.040
5: F1-C2-C4-N5 126°; C8-C9-C10-O11 8°; C9-C10-O11-C12 -86°; C10-O11-C12-N13 1° | 0.046

### FC(F)c1ncnc(CCCc2cnc[nH]2)n1

1: F1-C2-C4-N5 138°; N7-C8-C9-C10 -82°; C8-C9-C10-C11 -62°; C9-C10-C11-C12 -60°; C10-C11-C12-C13 -96°; hydrogen bond N16-H···N17 2.16 Å | 0.000
2: F1-C2-C4-N5 -116°; N7-C8-C9-C10 -145°; C8-C9-C10-C11 76°; C9-C10-C11-C12 -59°; C10-C11-C12-C13 106° | 0.044
3: F1-C2-C4-N5 59°; N7-C8-C9-C10 100°; C8-C9-C10-C11 -61°; C9-C10-C11-C12 -61°; C10-C11-C12-C13 -101°; hydrogen bond N16-H···N7 2.14 Å | 0.044
4: F1-C2-C4-N5 -21°; N7-C8-C9-C10 -77°; C8-C9-C10-C11 -62°; C9-C10-C11-C12 -60°; C10-C11-C12-C13 -98°; hydrogen bond N16-H···N17 2.17 Å | 0.076

### FC(F)c1ncnnc1C[C@H]1C[C@H]2CCNC[C@H]2N1

1: F1-C2-C4-N5 -112°; N8-C9-C10-C11 -81°; C9-C10-C11-C12 178°; C12 on C13 axial; N19 on C18 equatorial | 0.000
2: F1-C2-C4-N5 113°; N8-C9-C10-C11 80°; C9-C10-C11-C12 -76°; C12 on C13 axial; N19 on C18 equatorial | 0.001
3: F1-C2-C4-N5 118°; N8-C9-C10-C11 -9°; C9-C10-C11-C12 180°; C12 on C13 axial; N19 on C18 equatorial | 0.003
4: F1-C2-C4-N5 36°; N8-C9-C10-C11 94°; C9-C10-C11-C12 -68°; C12 on C13 axial; N19 on C18 equatorial | 0.016
5: F1-C2-C4-N5 125°; N8-C9-C10-C11 -85°; C9-C10-C11-C12 65°; C12 on C13 axial; N19 on C18 equatorial | 0.033

### FC(F)c1ncnnc1C[C@H]1C[C@H]2CCNC[C@@H]2N1

1: F1-C2-C4-N5 -112°; N8-C9-C10-C11 -82°; C9-C10-C11-C12 176°; C12 on C13 equatorial; N19 on C18 equatorial | 0.000
2: F1-C2-C4-N5 -126°; N8-C9-C10-C11 83°; C9-C10-C11-C12 179°; C12 on C13 equatorial; N19 on C18 equatorial | 0.008
3: F1-C2-C4-N5 115°; N8-C9-C10-C11 -29°; C9-C10-C11-C12 180°; C12 on C13 equatorial; N19 on C18 equatorial | 0.040
4: F1-C2-C4-N5 -121°; N8-C9-C10-C11 -66°; C9-C10-C11-C12 174°; C12 on C13 equatorial; N19 on C18 equatorial | 0.066
5: F1-C2-C4-N5 -116°; N8-C9-C10-C11 -88°; C9-C10-C11-C12 63°; C12 on C13 equatorial; N19 on C18 equatorial | 0.074

### FC(F)c1ncnnc1C[C@H]1C[C@@H]2CCNC[C@H]2N1

1: F1-C2-C4-N5 116°; N8-C9-C10-C11 -16°; C9-C10-C11-C12 -176°; C12 on C13 equatorial; N19 on C18 equatorial | 0.000
2: F1-C2-C4-N5 -111°; N8-C9-C10-C11 -80°; C9-C10-C11-C12 -173°; C12 on C13 equatorial; N19 on C18 equatorial | 0.010
3: F1-C2-C4-N5 127°; N8-C9-C10-C11 -88°; C9-C10-C11-C12 70°; C12 on C13 equatorial; N19 on C18 equatorial | 0.022
4: F1-C2-C4-N5 -121°; N8-C9-C10-C11 -68°; C9-C10-C11-C12 178°; C12 on C13 equatorial; N19 on C18 equatorial | 0.065
5: F1-C2-C4-N5 -117°; N8-C9-C10-C11 11°; C9-C10-C11-C12 67°; C12 on C13 equatorial; N19 on C18 equatorial | 0.118